Bonds broken and formed (computed, isolated molecules, 298.15 K, bond dissociation enthalpies in kJ/mol, from a machine-learned potential, ±2 kJ/mol)

COC(C)CC(C)(C)C + [H][H] -> CC(O)CC(C)(C)C + C; broken O-C in COC(C)CC(C)(C)C 345.4, H-H in [H][H] 435.4; formed O-H in CC(O)CC(C)(C)C 437.8, C-H in C 438.0; ΔH 780.8 - 875.8 = -95.0 kJ/mol

COC(C)CC(F)(F)F + Br -> COC(C)CBr + FC(F)F; broken C-C in COC(C)CC(F)(F)F 422.7, Br-H in Br 364.7; formed C-Br in COC(C)CBr 300.7, C-H in FC(F)F 446.1; ΔH 787.4 - 746.8 = 40.6 kJ/mol

COC(C)CC(N)=O + F -> CF + COCCC(N)=O; broken C-C in COC(C)CC(N)=O 361.9, F-H in F 570.3; formed C-F in CF 461.5, C-H in COCCC(N)=O 400.1; ΔH 932.2 - 861.6 = 70.6 kJ/mol

COC(C)CN(C)C + OO -> O + COC(CO)CN(C)C; broken H-C in COC(C)CN(C)C 429.2, O-O in OO 209.5; formed H-O in O 496.4, C-O in COC(CO)CN(C)C 408.6; ΔH 638.7 - 905.0 = -266.3 kJ/mol